# Electron affinities of radicals, computed (gas phase, 298.15 K, ±0.5 kcal/mol)

| radical | anion | electron affinity (kcal/mol) |
| --- | --- | --- |
| C=Cc1ccc([S])nc1 | C=Cc1ccc([S-])nc1 | 62.7 |
| [CH2]S(=O)(=O)c1ccnc(C(=O)O)c1 | [CH2-]S(=O)(=O)c1ccnc(C(=O)O)c1 | 70.1 |
| CS(=O)(=O)c1ccnc(C([O])=O)c1 | CS(=O)(=O)c1ccnc(C(=O)[O-])c1 | 91.7 |
| [CH2]C(=O)OCC=NCOC | [CH2-]C(=O)OCC=NCOC | 46.1 |
| [C]#CC=C(Br)C1CC1 | [C-]#CC=C(Br)C1CC1 | 74.7 |
| COC(=O)C([O])(C#N)CCl | COC(=O)C([O-])(C#N)CCl | 86.0 |
| COC1COC([S])C1 | COC1COC([S-])C1 | 54.5 |
| [O]P(=O)(O)OC=CCc1ccccc1 | O=P([O-])(O)OC=CCc1ccccc1 | 107.2 |
| [CH2]C(=O)N1CCC(S)C1 | [CH2-]C(=O)N1CCC(S)C1 | 39.9 |
| CC(=O)N1CCC([S])C1 | CC(=O)N1CCC([S-])C1 | 59.9 |
| [CH2]C(=O)c1nc2ccc(S)cc2[nH]1 | [CH2-]C(=O)c1nc2ccc(S)cc2[nH]1 | 59.6 |
| CC(=O)C1=Nc2ccc(S)cc2[N]1 | CC(=O)c1nc2ccc(S)cc2[n-]1 | 82.2 |
| CCC1=Cc2cccc(C(C)(C)C)c2[N]1 | CCc1cc2cccc(C(C)(C)C)c2[n-]1 | 57.0 |